# Computed electron affinities of radicals (gas phase, 298.15 K, machine-learned potential, ±0.03 eV)

| radical | anion | electron affinity (eV) |
| --- | --- | --- |
| [CH2]C(=O)n1ncc(NS(=O)(=O)c2ncc(P(C)C)[nH]2)n1 | [CH2-]C(=O)n1ncc(NS(=O)(=O)c2ncc(P(C)C)[nH]2)n1 | 2.970 |
| CC(=O)n1ncc(NS(=O)(=O)C2=NC=C(P(C)C)[N]2)n1 | CC(=O)n1ncc(NS(=O)(=O)c2ncc(P(C)C)[n-]2)n1 | 3.880 |
| CC(=O)n1ncc([N]S(=O)(=O)c2ncc(P(C)C)[nH]2)n1 | CC(=O)n1ncc([N-]S(=O)(=O)c2ncc(P(C)C)[nH]2)n1 | 3.893 |